# Vibrations of O=[N+]([O-])[C@@H]1Cc2nocc2C[C@@H]1C(F)(F)F, C8H7F3N2O3, computed (gas phase, harmonic)

Frequencies (harmonic, cm-1): 39, 56, 70, 92, 139, 177, 228, 242, 271, 303, 319, 343, 352, 450, 489, 540, 579, 601, 607, 649, 660, 700, 742, 775, 782, 843, 882, 897, 923, 934, 945, 970, 1039, 1047, 1138, 1144, 1163, 1209, 1212, 1228, 1245, 1278, 1299, 1309, 1336, 1343, 1371, 1381, 1406, 1427, 1457, 1478, 1498, 1537, 1620, 1665, 3054, 3060, 3073, 3116, 3120, 3144, 3272
Zero-point energy: 420 kJ/mol
Entropy at 298.15 K (vibrations below 60 cm^-1 counted as 60): 474.9 J/(mol K)
Rotational constants (GHz): 0.941, 0.410, 0.341